**Proton affinities, computed (gas phase, 298.15 K, machine-learned potential, ±0.5 kcal/mol)**

**CCc1ccc(S)s1**

ion formed,atom,proton affinity (kcal/mol)
CCc1ccc([SH2+])s1,S,189.3

**CS(=O)(=O)CC(=O)NCF**

ion formed,atom,proton affinity (kcal/mol)
CS(=O)(=O)CC(=[OH+])NCF,O,201.2

**COC(=O)COCC#N**

ion formed,atom,proton affinity (kcal/mol)
COC(=[OH+])COCC#N,O,196.3
COC(=O)COCC#[NH+],N,192.9
C[OH+]C(=O)COCC#N,O,178.4

**O=[N+]([O-])c1ccc(C2C=CCCC2CO)cc1**

ion formed,atom,proton affinity (kcal/mol)
O=[N+]([O-])c1ccc(C2C=CCCC2C[OH2+])cc1,O,192.8

**Cc1ccc(CC(=O)OC[SiH3])cc1**

ion formed,atom,proton affinity (kcal/mol)
Cc1ccc(CC(=[OH+])OC[SiH3])cc1,O,207.6
Cc1ccc(CC(=O)[OH+]C[SiH3])cc1,O,189.2